Conformers, calculated (gas phase, atoms numbered as in the SMILES, hydrogens last, ±0.4 kJ/mol):

**CN(c1ncc[nH]1)C1(S(C)(=O)=O)CC1**

conformer	shape	energy above the lowest (kJ/mol)
1	C1-N2-C3-N4 -11°; C1-N2-C8-S9 -118°; N2-C8-S9-C10 56°; hydrogen bond N7-H···O11 2.00 Å	0.00
2	C1-N2-C3-N4 -171°; C1-N2-C8-S9 72°; N2-C8-S9-C10 72°	9.39

**C[Si](C)(C)CC[C@H](Br)CN**

conformer	shape	energy above the lowest (kJ/mol)
1	C1-Si2-C5-C6 57°; Si2-C5-C6-C7 -179°; C5-C6-C7-Br8 -65°; C6-C7-C9-N10 -177°; C7-C9-N10-H27 58°	0.00
2	C1-Si2-C5-C6 -60°; Si2-C5-C6-C7 176°; C5-C6-C7-Br8 -177°; C6-C7-C9-N10 52°; C7-C9-N10-H27 -177°	0.51
3	C1-Si2-C5-C6 59°; Si2-C5-C6-C7 175°; C5-C6-C7-Br8 -171°; C6-C7-C9-N10 -173°; C7-C9-N10-H27 -66°	1.68
4	C1-Si2-C5-C6 179°; Si2-C5-C6-C7 174°; C5-C6-C7-Br8 -173°; C6-C7-C9-N10 -179°; C7-C9-N10-H27 60°	1.97
5	C1-Si2-C5-C6 -159°; Si2-C5-C6-C7 -60°; C5-C6-C7-Br8 -61°; C6-C7-C9-N10 -177°; C7-C9-N10-H27 -60°	2.64

**CO/C(CCF)=N\CNC(C)=O**

conformer	shape	energy above the lowest (kJ/mol)
1	C1-O2-C3-C4 1°; O2-C3-C4-C5 -180°; C3-C4-C5-F6 180°; C3-N7-C8-N9 180°; N7-C8-N9-C10 -178°	0.00
2	C1-O2-C3-C4 -23°; O2-C3-C4-C5 -176°; C3-C4-C5-F6 -180°; C3-N7-C8-N9 -136°; N7-C8-N9-C10 80°	1.56
3	C1-O2-C3-C4 3°; O2-C3-C4-C5 96°; C3-C4-C5-F6 -65°; C3-N7-C8-N9 180°; N7-C8-N9-C10 -179°	4.24
4	C1-O2-C3-C4 -3°; O2-C3-C4-C5 -96°; C3-C4-C5-F6 66°; C3-N7-C8-N9 -179°; N7-C8-N9-C10 -180°	4.30
5	C1-O2-C3-C4 6°; O2-C3-C4-C5 -170°; C3-C4-C5-F6 74°; C3-N7-C8-N9 175°; N7-C8-N9-C10 174°	5.82